# Electron affinities of radicals, calculated (gas phase, 298.15 K, ±2 kJ/mol)

radical	anion	electron affinity (kJ/mol)
CC#Cc1cccc(C=CC[O])c1	CC#Cc1cccc(C=CC[O-])c1	214